# Conformers (calculated, isolated molecules, atoms numbered as in the SMILES, hydrogens last, machine-learned potential, ±0.4 kJ/mol)

## C#C[C@@H]1CO[C@]2(C(=O)OC)SCCC[C@]2(NC)C1

conformer: shape, energy above the lowest (kJ/mol)
1: O5-C6-C7-O8 171°; C6-C7-O9-C10 -175°; C14-C15-N16-C17 -63°; hydrogen bond N16-H···O8 2.24 Å, 0.0
2: O5-C6-C7-O8 47°; C6-C7-O9-C10 -178°; C14-C15-N16-C17 -56°, 4.2
3: O5-C6-C7-O8 175°; C6-C7-O9-C10 -175°; C14-C15-N16-C17 -63°; hydrogen bond N16-H···O8 2.14 Å, 6.0
4: O5-C6-C7-O8 -144°; C6-C7-O9-C10 179°; C14-C15-N16-C17 -74°, 13.9
5: O5-C6-C7-O8 -1°; C6-C7-O9-C10 176°; C14-C15-N16-C17 -64°, 16.2

## FCCC1CCC1

1: F1-C2-C3-C4 63°; C2-C3-C4-C5 174°, 0.0
2: F1-C2-C3-C4 64°; C2-C3-C4-C5 175°, 3.6
3: F1-C2-C3-C4 69°; C2-C3-C4-C5 -79°, 6.5
4: F1-C2-C3-C4 74°; C2-C3-C4-C5 -47°, 7.1
5: F1-C2-C3-C4 -70°; C2-C3-C4-C5 54°, 10.5

## CO[C@@H](N)CC(C)=O

1: C1-O2-C3-N4 66°; O2-C3-N4-H13 -59°; O2-C3-C5-C6 -55°; C3-C5-C6-C7 111°; hydrogen bond N4-H···O8 2.23 Å, 0.0
2: C1-O2-C3-N4 79°; O2-C3-N4-H13 -67°; O2-C3-C5-C6 67°; C3-C5-C6-C7 -151°, 0.8
3: C1-O2-C3-N4 66°; O2-C3-N4-H13 -171°; O2-C3-C5-C6 173°; C3-C5-C6-C7 -178°, 2.5
4: C1-O2-C3-N4 161°; O2-C3-N4-H13 -62°; O2-C3-C5-C6 170°; C3-C5-C6-C7 109°, 3.1
5: C1-O2-C3-N4 158°; O2-C3-N4-H13 74°; O2-C3-C5-C6 -54°; C3-C5-C6-C7 104°; hydrogen bond N4-H···O8 2.23 Å, 4.7

## CCO[C@@H]1C[C@@H](NN)C[C@@H]1[C@@H](OC(=O)Oc1ccccc1)[N+](=O)[O-]

1: C1-C2-O3-C4 -175°; C2-O3-C4-C5 -70°; C5-C6-N7-N8 -75°; C6-N7-N8-H35 88°; C9-C10-C11-O12 -53°, 0.0
2: C1-C2-O3-C4 -82°; C2-O3-C4-C5 -84°; C5-C6-N7-N8 -61°; C6-N7-N8-H35 -157°; C9-C10-C11-O12 52°, 14.1
3: C1-C2-O3-C4 72°; C2-O3-C4-C5 -113°; C5-C6-N7-N8 70°; C6-N7-N8-H35 92°; C9-C10-C11-O12 179°, 15.0
4: C1-C2-O3-C4 -85°; C2-O3-C4-C5 -86°; C5-C6-N7-N8 -176°; C6-N7-N8-H35 -158°; C9-C10-C11-O12 68°, 18.1
5: C1-C2-O3-C4 -177°; C2-O3-C4-C5 42°; C5-C6-N7-N8 -172°; C6-N7-N8-H35 84°; C9-C10-C11-O12 -44°, 21.3